**Proton affinities, computed (gas phase, 298.15 K, ±2 kJ/mol)**

**CSc1cc(C(N)=O)[nH]n1**

| ion formed | atom | proton affinity (kJ/mol) |
| --- | --- | --- |
| CSc1cc(C(N)=O)[nH][nH+]1 | N | 899.0 |
| CSc1cc(C(N)=[OH+])[nH]n1 | O | 848.0 |
| C[SH+]c1cc(C(N)=O)[nH]n1 | S | 828.8 |

**CC(C)(C)c1ccc(N)[nH]1**

| ion formed | atom | proton affinity (kJ/mol) |
| --- | --- | --- |
| CC(C)(C)c1ccc([NH3+])[nH]1 | N | 880.5 |

**CS(=O)(=O)CCc1cccc(-c2ccccc2)c1**

| ion formed | atom | proton affinity (kJ/mol) |
| --- | --- | --- |
| CS(=O)(=[OH+])CCc1cccc(-c2ccccc2)c1 | O | 848.4 |